## Calculated geometry (gas phase, Å, at the energy minimum)

### CO[C@H]1CC[C@H](Oc2nnc[nH]2)CNC1, C9H16N4O2

31
CO[C@H]1CC[C@H](Oc2nnc[nH]2)CNC1 C9H16N4O2
C -1.304 0.751 1.853
H 1.980 0.047 -4.532
N 2.628 -0.959 -1.607
O -1.649 -0.139 2.908
H -1.670 -1.396 -1.836
H -2.397 1.434 0.132
C -1.507 -0.512 -1.218
H 0.426 -1.271 -0.618
H -3.339 0.575 1.339
H -1.379 1.781 2.232
H 0.821 1.056 1.987
H 0.350 -0.565 1.544
H 1.473 0.948 -0.232
H 4.440 -0.752 -4.257
H -1.284 -0.616 4.832
C 0.401 0.803 -0.103
C -0.008 -0.348 -1.007
N 3.846 -1.137 -2.264
N -2.316 -0.621 -0.023
O 0.524 -0.144 -2.341
C 0.126 0.490 1.367
H -0.096 1.723 -0.422
H 0.177 -0.226 3.909
H -2.087 -1.436 0.530
H -0.922 1.074 4.419
C 1.803 -0.469 -2.487
N 2.404 -0.303 -3.694
C -2.390 0.571 0.800
H -1.865 0.348 -1.789
C 3.685 -0.743 -3.491
C -0.870 0.038 4.070

Rotational constants (GHz): 1.413, 0.283, 0.250

### CC(=O)Nc1nnnc(S(N)(=O)=O)c1C(F)(F)F, C6H6F3N5O3S

24
CC(=O)Nc1nnnc(S(N)(=O)=O)c1C(F)(F)F C6H6F3N5O3S
H -3.931 1.426 -1.152
S -3.259 -0.063 0.346
F -1.614 -0.853 2.532
N 1.985 -0.020 0.555
F 0.475 -1.310 2.447
N 0.828 -0.045 -1.447
C 3.318 0.136 0.104
N -4.108 0.459 -0.921
N -0.276 -0.069 -2.148
O -3.293 0.968 1.323
H 3.108 1.097 -1.795
C -0.460 -0.415 2.079
O 4.163 0.173 0.965
H 1.968 -0.091 1.561
H 3.284 -0.634 -1.890
O -3.649 -1.404 0.602
C -1.544 -0.140 -0.237
C 3.625 0.248 -1.356
C 0.795 -0.101 -0.105
H -4.065 -0.156 -1.721
F -0.160 0.731 2.695
H 4.699 0.364 -1.445
C -0.431 -0.234 0.578
N -1.459 -0.067 -1.569

Rotational constants (GHz): 0.710, 0.276, 0.216